# Computed enthalpies of isomers (gas phase, 298.15 K)

## C14H18BrNO2S (±1.2 kJ/mol)

isomer: relative enthalpy (kJ/mol)
O=S(=O)(c1ccc(Br)cc1)[C@H]1NCC[C@@H]2CCC[C@H]21: 34.0
O=S(=O)(c1ccc(Br)cc1)[C@H]1NCC[C@@H]2CCC[C@@H]21: 0.0
O=S(=O)(c1ccc(Br)cc1)[C@H]1NCC[C@H]2CCC[C@H]21: 4.3
O=S(=O)(c1ccc(Br)cc1)[C@H]1NCC[C@H]2CCC[C@@H]21: 5.2

## C13H18BNO2 (±1.1 kJ/mol)

C#COB(O)[C@H]1CN[C@]2(C)C[C@H](C#C)C[C@H]2C1: 15.2
C#COB(O)[C@H]1CN[C@@]2(C)C[C@H](C#C)C[C@H]2C1: 3.8
C#COB(O)[C@H]1CN[C@]2(C)C[C@H](C#C)C[C@@H]2C1: 2.4
C#COB(O)[C@H]1CN[C@@]2(C)C[C@H](C#C)C[C@@H]2C1: 0.0

## C6H8O6S (±1 kJ/mol)

CS(=O)(=O)[C@H]1C(=O)OC[C@@H]1C(=O)O: 0.0
CS(=O)(=O)[C@H]1C(=O)OC[C@H]1C(=O)O: 14.3

## C13H20N2OS2 (±3 kJ/mol)

ON[C@H]1C[C@@H](SCNCc2ccccc2)CCS1: 209.2
CC(=O)[C@H]1CSCC[C@H](CCCc2cnns2)C1: 102.3
c1nc(CC[C@H]2C[C@H]3CCCSS[C@@H]3CN2)co1: 41.5
CS[C@H]1CC[C@]2(NC(C)=O)S[C@H](C#N)CCC[C@H]12: 0.0